**Tautomeric equilibria (calculated, isolated molecules, 298.15 K, ±0.3 kcal/mol)**

tautomer A	tautomer B	ΔH (A to B) (kcal/mol)	ΔG (A to B) (kcal/mol)	B at equilibrium (%)
CS(=O)CC[N+](=O)[O-]	CS(=O)CC=[N+]([O-])O	9.7	9.4	<1
C#CCCC(C)=O	C#CCCC(=C)O	12.0	12.9	<1
C#CCCC(C)=O	C#CCC=C(C)O	10.4	11.5	<1
C#CCCCCC(=O)O	C#CCCCC=C(O)O	23.0	23.6	<1
C=C(C)CCC(=O)O	C=C(C)CC=C(O)O	23.8	24.1	<1
C=C(C)CCC=O	C=C(C)CC=CO	8.0	8.4	<1
C=CCCC=O	C=CCC=CO	7.9	8.2	<1
C=CCCCC(=O)OC	C=CCCC=C(O)OC	26.0	25.4	<1
C=CCCCOC(C)=O	C=CCCCOC(=C)O	25.9	26.2	<1
C=CCCC[N+](=O)[O-]	C=CCCC=[N+]([O-])O	12.0	11.7	<1
CC(=O)CCBr	C=C(O)CCBr	11.6	12.7	<1
CC(=O)CCBr	CC(O)=CCBr	8.8	9.8	<1
CC(=O)CCC=O	CC(O)=CCC=O	9.9	10.8	<1
CC(=O)CCC=O	CC(O)=CC=CO	17.3	17.4	<1
CC(=O)CCC=O	C=C(O)CCC=O	13.0	13.2	<1
CC(=O)CCC=O	C=C(O)CC=CO	20.3	21.3	<1
CC(=O)CCCBr	C=C(O)CCCBr	11.9	12.5	<1
CC(=O)CCCBr	CC(O)=CCCBr	10.8	11.2	<1